Calculated vibrations of FC[C@@H]1C=C[C@H](Oc2ccccc2)C=C1, C13H13FO (isolated molecules, harmonic):

Frequencies (harmonic, cm-1): 21, 42, 68, 99, 140, 185, 223, 240, 270, 306, 393, 420, 437, 470, 516, 564, 578, 596, 619, 637, 704, 739, 752, 764, 834, 840, 859, 900, 935, 951, 978, 996, 996, 1001, 1010, 1014, 1042, 1055, 1058, 1082, 1104, 1124, 1138, 1170, 1186, 1203, 1224, 1259, 1268, 1301, 1328, 1348, 1360, 1368, 1391, 1417, 1429, 1453, 1491, 1518, 1531, 1635, 1651, 1690, 1736, 3004, 3008, 3055, 3115, 3157, 3172, 3184, 3188, 3190, 3191, 3204, 3211, 3218
Zero-point energy: 601 kJ/mol
Entropy at 298.15 K (vibrations below 60 cm^-1 counted as 60): 470.5 J/(mol K)
Rotational constants (GHz): 1.722, 0.250, 0.243